Computed enthalpies of isomers (gas phase, 298.15 K, ±0.02 eV)

C19H26F2N2:

{"isomer": "C[C@@H](c1cccnc1)[C@@H]1[C@@H]2C[C@@H](C(F)F)C[C@@H]2C[C@@H]2NCC[C@@H]12", "relative_enthalpy_ev": 0.000}
{"isomer": "C[C@@H](c1cccnc1)[C@@H]1[C@@H]2C[C@H](C(F)F)C[C@@H]2C[C@@H]2NCC[C@H]12", "relative_enthalpy_ev": 0.029}
{"isomer": "C[C@@H](c1cccnc1)[C@@H]1[C@H]2CCN[C@H]2C[C@H]2C[C@@H](C(F)F)C[C@@H]21", "relative_enthalpy_ev": 0.132}
{"isomer": "C[C@@H](c1cccnc1)[C@@H]1[C@@H]2C[C@@H](C(F)F)C[C@H]2C[C@@H]2NCC[C@@H]12", "relative_enthalpy_ev": 0.270}

C9H13NO2:

{"isomer": "Nc1ccc([C@@H](O)CCO)cc1", "relative_enthalpy_ev": 0.000}
{"isomer": "CO[C@@H](O)Cc1ccc(N)cc1", "relative_enthalpy_ev": 0.097}
{"isomer": "COc1ccc(C[C@@H](N)O)cc1", "relative_enthalpy_ev": 0.275}
{"isomer": "N[C@@H](CCO)Oc1ccccc1", "relative_enthalpy_ev": 0.328}
{"isomer": "CC(=O)CC[C@@H](N)c1ccco1", "relative_enthalpy_ev": 0.597}
{"isomer": "COCC[C@@H](O)c1ccncc1", "relative_enthalpy_ev": 0.704}

C6H4N2OS:

{"isomer": "N#Cc1cscc1C(N)=O", "relative_enthalpy_ev": 0.000}
{"isomer": "N#Cc1ccc(C(N)=O)s1", "relative_enthalpy_ev": 0.115}
{"isomer": "CC(=O)c1csc(C#N)n1", "relative_enthalpy_ev": 0.722}
{"isomer": "C#Cc1csc(C(N)=O)n1", "relative_enthalpy_ev": 1.356}
{"isomer": "C#Cc1nc(C(N)=O)cs1", "relative_enthalpy_ev": 1.365}